## Conformers (computed, gas phase, atoms numbered as in the SMILES, hydrogens last, from a machine-learned potential, ±0.4 kJ/mol)

### C=CCNC(=O)[C@@H](N)CC(C)=O

conformer  shape                                                                                                                                                   energy above the lowest (kJ/mol)
1          C1-C2-C3-N4 -8°; C2-C3-N4-C5 94°; C3-N4-C5-O6 5°; N4-C5-C7-N8 23°; C5-C7-N8-H20 -160°; hydrogen bond N4-H···N8 2.16 Å; hydrogen bond N8-H···O12 2.21 Å  0.00
2          C1-C2-C3-N4 121°; C2-C3-N4-C5 99°; C3-N4-C5-O6 5°; N4-C5-C7-N8 -13°; C5-C7-N8-H20 -71°; hydrogen bond N8-H···O12 2.26 Å                                 7.49
3          C1-C2-C3-N4 120°; C2-C3-N4-C5 108°; C3-N4-C5-O6 4°; N4-C5-C7-N8 -13°; C5-C7-N8-H20 173°; hydrogen bond N8-H···O12 2.23 Å                                7.69
4          C1-C2-C3-N4 -1°; C2-C3-N4-C5 -112°; C3-N4-C5-O6 -2°; N4-C5-C7-N8 148°; C5-C7-N8-H20 43°; hydrogen bond N4-H···O12 2.23 Å                                9.19
5          C1-C2-C3-N4 5°; C2-C3-N4-C5 -103°; C3-N4-C5-O6 -4°; N4-C5-C7-N8 25°; C5-C7-N8-H20 78°                                                                   11.00

### C=CCNC(=O)[C@@H](N)Cc1ccccc1

conformer  shape                                                                                                                    energy above the lowest (kJ/mol)
1          C1-C2-C3-N4 123°; C2-C3-N4-C5 95°; C3-N4-C5-O6 6°; N4-C5-C7-N8 10°; C5-C7-N8-H23 -154°; hydrogen bond N4-H···N8 2.12 Å   0.00
2          C1-C2-C3-N4 124°; C2-C3-N4-C5 126°; C3-N4-C5-O6 9°; N4-C5-C7-N8 -14°; C5-C7-N8-H23 -75°                                  3.97
3          C1-C2-C3-N4 121°; C2-C3-N4-C5 108°; C3-N4-C5-O6 2°; N4-C5-C7-N8 15°; C5-C7-N8-H23 -161°; hydrogen bond N4-H···N8 2.13 Å  5.49
4          C1-C2-C3-N4 -5°; C2-C3-N4-C5 116°; C3-N4-C5-O6 0°; N4-C5-C7-N8 16°; C5-C7-N8-H23 -161°; hydrogen bond N4-H···N8 2.13 Å   5.79
5          C1-C2-C3-N4 -122°; C2-C3-N4-C5 150°; C3-N4-C5-O6 0°; N4-C5-C7-N8 9°; C5-C7-N8-H23 -156°; hydrogen bond N4-H···N8 2.12 Å  6.38

### C=CCNC(=O)[C@@H](N)F

conformer  shape                                                                                     energy above the lowest (kJ/mol)
1          C1-C2-C3-N4 120°; C2-C3-N4-C5 93°; C3-N4-C5-O6 6°; N4-C5-C7-N8 -97°; C5-C7-N8-H17 -175°   0.00
2          C1-C2-C3-N4 122°; C2-C3-N4-C5 85°; C3-N4-C5-O6 7°; N4-C5-C7-N8 -101°; C5-C7-N8-H17 -175°  0.12
3          C1-C2-C3-N4 120°; C2-C3-N4-C5 90°; C3-N4-C5-O6 4°; N4-C5-C7-N8 33°; C5-C7-N8-H17 67°      3.45
4          C1-C2-C3-N4 -121°; C2-C3-N4-C5 -115°; C3-N4-C5-O6 -3°; N4-C5-C7-N8 25°; C5-C7-N8-H17 67°  3.78
5          C1-C2-C3-N4 -3°; C2-C3-N4-C5 108°; C3-N4-C5-O6 2°; N4-C5-C7-N8 34°; C5-C7-N8-H17 68°      4.62

18
C=CCNC(=O)[C@@H](N)F conformer 1, 0.00 kJ/mol
C 0.353 -2.904 -1.784
C -0.178 -2.129 -0.841
C 0.638 -1.347 0.143
N 0.381 0.080 0.050
C -0.545 0.675 0.838
O -1.148 0.126 1.738
C -0.752 2.163 0.560
N 0.005 2.940 1.450
F -0.417 2.414 -0.796
H -0.265 -3.457 -2.475
H 1.426 -3.010 -1.881
H -1.253 -2.028 -0.752
H 1.700 -1.528 -0.020
H 0.387 -1.637 1.162
H 0.651 0.571 -0.785
H -1.808 2.397 0.654
H -0.168 3.927 1.346
H 0.994 2.746 1.392

18
C=CCNC(=O)[C@@H](N)F conformer 2, 0.12 kJ/mol
C -1.087 3.216 0.394
C -0.792 1.976 0.777
C -1.316 0.751 0.091
N -0.246 -0.102 -0.398
C 0.342 -1.004 0.421
O -0.030 -1.258 1.550
C 1.520 -1.758 -0.194
N 1.126 -3.039 -0.609
F 2.041 -0.979 -1.260
H -0.695 4.076 0.917
H -1.738 3.403 -0.450
H -0.141 1.800 1.624
H -1.900 0.150 0.788
H -1.952 1.028 -0.748
H 0.274 0.179 -1.211
H 2.317 -1.826 0.540
H 1.898 -3.594 -0.942
H 0.382 -3.021 -1.289

18
C=CCNC(=O)[C@@H](N)F conformer 3, 3.45 kJ/mol
C -0.301 1.395 -2.932
C -0.601 1.255 -1.643
C -1.161 -0.003 -1.053
N -0.301 -0.552 -0.021
C -0.451 -0.199 1.277
O -1.328 0.529 1.694
C 0.552 -0.879 2.219
N 1.806 -1.102 1.590
F 0.659 -0.099 3.357
H -0.453 0.585 -3.634
H 0.095 2.321 -3.323
H -0.447 2.074 -0.950
H -1.301 -0.754 -1.830
H -2.122 0.197 -0.582
H 0.537 -1.051 -0.268
H 0.135 -1.836 2.534
H 2.268 -0.225 1.388
H 2.413 -1.656 2.176

18
C=CCNC(=O)[C@@H](N)F conformer 4, 3.78 kJ/mol
C 3.145 0.899 0.840
C 2.266 0.059 0.295
C 1.223 0.479 -0.692
N -0.115 0.188 -0.211
C -0.920 -0.711 -0.825
O -0.641 -1.311 -1.843
C -2.239 -0.971 -0.084
N -2.630 0.123 0.733
F -3.195 -1.291 -1.034
H 3.141 1.951 0.586
H 3.892 0.559 1.540
H 2.278 -0.992 0.560
H 1.317 1.545 -0.903
H 1.330 -0.066 -1.628
H -0.442 0.589 0.651
H -2.112 -1.856 0.540
H -2.873 0.925 0.167
H -3.425 -0.117 1.306

### C=CCNC(=O)C(N)N

conformer  shape                                                                                                                       energy above the lowest (kJ/mol)
1          C1-C2-C3-N4 -121°; C2-C3-N4-C5 -106°; C3-N4-C5-O6 -4°; N4-C5-C7-N8 -23°; C5-C7-N8-H17 159°; hydrogen bond N9-H···O6 2.19 Å  0.00
2          C1-C2-C3-N4 -121°; C2-C3-N4-C5 -103°; C3-N4-C5-O6 -3°; N4-C5-C7-N8 144°; C5-C7-N8-H17 151°; hydrogen bond N8-H···O6 2.20 Å  0.43
3          C1-C2-C3-N4 121°; C2-C3-N4-C5 99°; C3-N4-C5-O6 5°; N4-C5-C7-N8 -152°; C5-C7-N8-H17 62°                                      5.81
4          C1-C2-C3-N4 -5°; C2-C3-N4-C5 117°; C3-N4-C5-O6 3°; N4-C5-C7-N8 159°; C5-C7-N8-H17 57°                                       6.40
5          C1-C2-C3-N4 121°; C2-C3-N4-C5 100°; C3-N4-C5-O6 3°; N4-C5-C7-N8 -98°; C5-C7-N8-H17 56°                                      6.60

### C=CCNC(=O)[C@@H](N)OC(C)=O

conformer  shape                                                                                                                                                    energy above the lowest (kJ/mol)
1          C1-C2-C3-N4 122°; C2-C3-N4-C5 98°; C3-N4-C5-O6 8°; N4-C5-C7-N8 28°; C5-C7-N8-H20 71°; hydrogen bond N8-H···O12 2.25 Å                                    0.00
2          C1-C2-C3-N4 121°; C2-C3-N4-C5 105°; C3-N4-C5-O6 -1°; N4-C5-C7-N8 172°; C5-C7-N8-H20 8°; hydrogen bond N4-H···O12 2.04 Å; hydrogen bond N8-H···O6 2.14 Å  6.57
3          C1-C2-C3-N4 -120°; C2-C3-N4-C5 -133°; C3-N4-C5-O6 -2°; N4-C5-C7-N8 33°; C5-C7-N8-H20 -170°                                                               7.90
4          C1-C2-C3-N4 -5°; C2-C3-N4-C5 109°; C3-N4-C5-O6 2°; N4-C5-C7-N8 38°; C5-C7-N8-H20 70°                                                                     8.08
5          C1-C2-C3-N4 5°; C2-C3-N4-C5 -103°; C3-N4-C5-O6 -4°; N4-C5-C7-N8 32°; C5-C7-N8-H20 69°                                                                    8.40